**Computed electron affinities of radicals (gas phase, 298.15 K, ±0.6 kcal/mol)**

radical: anion | electron affinity (kcal/mol)
COc1cc(F)cc([O])n1: COc1cc(F)cc([O-])n1 | 66.6
C=C[C](CC(C=C)NC(C)=O)S(C)=O: C=C[C-](CC(C=C)NC(C)=O)S(C)=O | 45.9
[CH2]S(=O)C(C=C)CC(C=C)NC(C)=O: C=CC(CC(C=C)S([CH2-])=O)NC(C)=O | 56.7
C=CC(CC(C=C)S(C)=O)[N]C(C)=O: C=CC(CC(C=C)S(C)=O)[N-]C(C)=O | 75.6
[CH2]C(=O)NC(C=C)CC(C=C)S(C)=O: C=CC(CC(C=C)S(C)=O)NC([CH2-])=O | 43.8